Conformers, calculated (isolated molecules, atoms numbered as in the SMILES, hydrogens last, ±0.004 eV):

**Cc1cc(NS(=O)(=O)c2cccc3n[nH]cc23)c(F)c2cn[nH]c12**

conformer,shape,energy above the lowest (eV)
1,C3-C4-N5-S6 78°; C4-N5-S6-O7 178°; N5-S6-C9-C10 97°,0.000
2,C3-C4-N5-S6 73°; C4-N5-S6-O7 -57°; N5-S6-C9-C10 -90°,0.006
3,C3-C4-N5-S6 73°; C4-N5-S6-O7 171°; N5-S6-C9-C10 -91°,0.006

**CC(=O)Oc1ccc2nc(S)[nH]c2c1**

conformer,shape,energy above the lowest (eV)
1,C1-C2-O4-C5 180°; C2-O4-C5-C6 -128°; N9-C10-S11-H20 1°,0.000
2,C1-C2-O4-C5 179°; C2-O4-C5-C6 -131°; N9-C10-S11-H20 178°,0.064
3,C1-C2-O4-C5 -1°; C2-O4-C5-C6 91°; N9-C10-S11-H20 0°,0.161
4,C1-C2-O4-C5 -1°; C2-O4-C5-C6 89°; N9-C10-S11-H20 177°,0.227

**O=C[C@@H]1C=CCC[C@H]1c1cccs1**

conformer,shape,energy above the lowest (eV)
1,O1-C2-C3-C4 130°; C7-C8-C9-C10 101°,0.000
2,O1-C2-C3-C4 -4°; C7-C8-C9-C10 -114°,0.015
3,O1-C2-C3-C4 -101°; C7-C8-C9-C10 65°,0.048
4,O1-C2-C3-C4 3°; C7-C8-C9-C10 104°,0.057

**COCOc1nc(C#N)c(C)s1**

conformer,shape,energy above the lowest (eV)
1,C1-O2-C3-O4 68°; O2-C3-O4-C5 78°; C3-O4-C5-N6 9°,0.000
2,C1-O2-C3-O4 -75°; O2-C3-O4-C5 102°; C3-O4-C5-N6 1°,0.006
3,C1-O2-C3-O4 -72°; O2-C3-O4-C5 -180°; C3-O4-C5-N6 -1°,0.042
4,C1-O2-C3-O4 123°; O2-C3-O4-C5 -75°; C3-O4-C5-N6 -6°,0.053
5,C1-O2-C3-O4 -66°; O2-C3-O4-C5 -69°; C3-O4-C5-N6 -157°,0.070

**COC[C@@H](C=O)/C=C/N**

conformer,shape,energy above the lowest (eV)
1,C1-O2-C3-C4 -170°; O2-C3-C4-C5 69°; C3-C4-C5-O6 26°; C3-C4-C7-C8 126°; C7-C8-N9-H19 17°,0.000
2,C1-O2-C3-C4 179°; O2-C3-C4-C5 170°; C3-C4-C5-O6 7°; C3-C4-C7-C8 122°; C7-C8-N9-H19 17°,0.008
3,C1-O2-C3-C4 179°; O2-C3-C4-C5 -61°; C3-C4-C5-O6 -93°; C3-C4-C7-C8 132°; C7-C8-N9-H19 149°,0.026
4,C1-O2-C3-C4 -180°; O2-C3-C4-C5 56°; C3-C4-C5-O6 108°; C3-C4-C7-C8 106°; C7-C8-N9-H19 -18°,0.032
5,C1-O2-C3-C4 -177°; O2-C3-C4-C5 171°; C3-C4-C5-O6 -3°; C3-C4-C7-C8 1°; C7-C8-N9-H19 -17°,0.068

**CCOc1cc(NC#N)c(C(=O)OC(=O)Nc2cc[nH]c2)nn1**

conformer,shape,energy above the lowest (eV)
1,C1-C2-O3-C4 180°; C2-O3-C4-C5 -180°; C5-C6-N7-C8 0°; C6-C10-C11-O12 14°; C10-C11-O13-C14 50°; hydrogen bond N7-H···O12 1.90 Å,0.000
2,C1-C2-O3-C4 180°; C2-O3-C4-C5 -180°; C5-C6-N7-C8 0°; C6-C10-C11-O12 -3°; C10-C11-O13-C14 -164°; hydrogen bond N7-H···O12 1.85 Å,0.027
3,C1-C2-O3-C4 -81°; C2-O3-C4-C5 179°; C5-C6-N7-C8 0°; C6-C10-C11-O12 -3°; C10-C11-O13-C14 -163°; hydrogen bond N7-H···O12 1.86 Å,0.043
4,C1-C2-O3-C4 -179°; C2-O3-C4-C5 180°; C5-C6-N7-C8 1°; C6-C10-C11-O12 14°; C10-C11-O13-C14 50°; hydrogen bond N7-H···O12 1.90 Å,0.066
5,C1-C2-O3-C4 81°; C2-O3-C4-C5 -178°; C5-C6-N7-C8 1°; C6-C10-C11-O12 8°; C10-C11-O13-C14 171°; hydrogen bond N7-H···O12 1.86 Å,0.119